Conformers of c1ccc2c(c1)NC[C@@H]2O[C@@H]1CCC[C@@H]2OC[C@@H]3CCCC[C@]321, computed (isolated molecules, atoms numbered as in the SMILES, hydrogens last, machine-learned potential, ±0.1 kcal/mol):

conformer	shape	ΔE (kcal/mol)
1	C8-C9-O10-C11 -166°; C9-O10-C11-C12 -68°	0.00
2	C8-C9-O10-C11 -178°; C9-O10-C11-C12 -75°	0.87
3	C8-C9-O10-C11 98°; C9-O10-C11-C12 -66°	1.15
4	C8-C9-O10-C11 103°; C9-O10-C11-C12 -70°	1.39